## Enthalpies of homolysis of O=C1CC(Cc2ccccc2)CCN1C(F)(F)F (computed, gas phase, 298.15 K, machine-learned potential, ±0.7 kcal/mol)

| bond | radicals formed | enthalpy of homolysis (kcal/mol) |
| --- | --- | --- |
| C-F | O=C1CC(Cc2ccccc2)CCN1[C](F)F + [F] | 124.4 |
| C-H | O=C1CC(Cc2cc[c]cc2)CCN1C(F)(F)F + [H] | 113.1 |
| C-H | O=C1CC(Cc2c[c]ccc2)CCN1C(F)(F)F + [H] | 112.7 |
| C-H | O=C1CC(Cc2[c]cccc2)CCN1C(F)(F)F + [H] | 112.5 |
| C-C | [CH2]C1CCN(C(F)(F)F)C(=O)C1 + [c]1ccccc1 | 104.0 |
| C-H | O=C1CC(Cc2ccccc2)[CH]CN1C(F)(F)F + [H] | 100.1 |
| C-N | O=C1CC(Cc2ccccc2)CC[N]1 + F[C](F)F | 99.0 |
| C-H | O=C1C[C](Cc2ccccc2)CCN1C(F)(F)F + [H] | 97.3 |
| C-H | O=C1CC(Cc2ccccc2)C[CH]N1C(F)(F)F + [H] | 93.8 |
| C-H | O=C1[CH]C(Cc2ccccc2)CCN1C(F)(F)F + [H] | 93.6 |
| C-H | O=C1CC([CH]c2ccccc2)CCN1C(F)(F)F + [H] | 89.1 |
| C-C | O=C1C[CH]CCN1C(F)(F)F + [CH2]c1ccccc1 | 78.1 |